Enthalpies of isomers, computed (gas phase, 298.15 K):

C10H18N4O3S (±0.012 eV):

isomer: relative enthalpy (eV)
NC[C@H]1C[C@@H](Oc2cn[nH]c2)CC[C@@H]1S(N)(=O)=O: 0.000
NC[C@H]1C[C@@H](Oc2cn[nH]c2)CC[C@H]1S(N)(=O)=O: 0.013
NC[C@H]1C[C@H](Oc2cn[nH]c2)CC[C@H]1S(N)(=O)=O: 0.033
NC[C@H]1C[C@H](Oc2cn[nH]c2)CC[C@@H]1S(N)(=O)=O: 0.105

C9H8N2O4 (±0.011 eV):

CC(=O)c1c(/C=N/O)cccc1[N+](=O)[O-]: 0.000
CC(=O)c1c(/C=N\O)cccc1[N+](=O)[O-]: 0.094

C4H7F3O2Si (±0.009 eV):

O/C(=C\OC(F)(F)F)C[SiH3]: 0.000
O/C(=C/OC(F)(F)F)C[SiH3]: 0.121

C8H11N3O6S2 (±0.013 eV):

C[C@H](C=O)Oc1c(/C(=N/O)NO)csc1S(N)(=O)=O: 0.000
C[C@H](C=O)Oc1c(/C(=N\O)NO)csc1S(N)(=O)=O: 0.139

C12H22S2 (±0.01 eV):

C1CCC[C@H]2SCCCSC[C@@H]2CC1: 0.000
C1CCC[C@H]2SCCCSC[C@H]2CC1: 0.020

C6H9N3O2 (±0.02 eV):

CCOc1cncn1C(N)=O: 0.000
CC(C)c1ncc([N+](=O)[O-])[nH]1: 2.664

C11H23NO2 (±0.01 eV):

CCCO[C@H]1CNCCC[C@H](OC)C1: 0.000
CCCO[C@H]1CNCCC[C@@H](OC)C1: 0.037

C10H10N2O (±0.02 eV):

Oc1c[nH]c(Cc2ccccc2)n1: 0.000
N#CCC(=O)c1cccc(CN)c1: 0.548
COc1cc(C)cc2nccnc12: 0.636
N#C/C=C/[C@H](O)c1ccc(N)cc1: 0.882
C=CCC(=O)/N=C/c1ccncc1: 1.285
C#CNC(=O)Nc1ccc(C)cc1: 1.288
C/N=C(\C#N)COc1ccccc1: 1.571
CC#CC/C(=N\O)c1ccncc1: 3.418